Geometry of CO[C@H]1CN(C(=O)O)CCO1, C6H11NO4 (calculated, isolated molecules, Å, at the energy minimum)

22
C6H11NO4
H 1.5133 -1.0993 -0.1416
C 1.7936 1.9799 -0.3153
H 3.0227 2.7135 0.8563
O -1.1212 -0.8909 -0.6371
H -1.6919 1.0897 -0.8018
O -0.4118 -1.8968 1.2747
H 0.7026 0.0624 -2.3865
H -1.7425 0.1032 -2.2801
H -1.5437 -3.2143 2.3013
O 1.8788 2.9280 -1.0662
H 1.4770 -0.0526 1.2940
O 2.5101 1.8990 0.8334
H 0.2096 1.7601 -2.2106
C 0.9928 -0.2733 0.3503
C -0.4415 -0.7025 0.5903
H -0.9792 0.0716 1.1635
H -2.1992 -1.5619 2.2682
C 0.2253 0.7894 -1.7232
N 0.9888 0.9077 -0.4943
H -2.3134 -2.5933 0.8223
C -1.6980 -2.3368 1.6823
C -1.1722 0.3173 -1.3797

Rotational constants (GHz): 2.259, 0.685, 0.553